Conformers, computed (gas phase, atoms numbered as in the SMILES, hydrogens last, ±0.4 kJ/mol):

CC#C[C@@H]1CCC=C[C@@H]1c1ccncc1

{"conformer": "1", "shape": "C8-C9-C10-C11 146°", "energy_above_the_lowest_kj_per_mol": 0.0}
{"conformer": "2", "shape": "C8-C9-C10-C11 53°", "energy_above_the_lowest_kj_per_mol": 10.9}

CC(=O)[C@@H]1C=CCCC1

{"conformer": "1", "shape": "C1-C2-C4-C5 -49°", "energy_above_the_lowest_kj_per_mol": 0.0}
{"conformer": "2", "shape": "C1-C2-C4-C5 -176°", "energy_above_the_lowest_kj_per_mol": 3.8}
{"conformer": "3", "shape": "C1-C2-C4-C5 70°", "energy_above_the_lowest_kj_per_mol": 4.3}
{"conformer": "4", "shape": "C1-C2-C4-C5 -151°", "energy_above_the_lowest_kj_per_mol": 5.9}

CC(=O)[C@@H]1C=CCC[C@@H]1Br

{"conformer": "1", "shape": "C1-C2-C4-C5 178°", "energy_above_the_lowest_kj_per_mol": 0.0}
{"conformer": "2", "shape": "C1-C2-C4-C5 13°", "energy_above_the_lowest_kj_per_mol": 1.1}
{"conformer": "3", "shape": "C1-C2-C4-C5 -122°", "energy_above_the_lowest_kj_per_mol": 1.8}
{"conformer": "4", "shape": "C1-C2-C4-C5 73°", "energy_above_the_lowest_kj_per_mol": 6.0}

CC(=O)[C@@H]1C=CCC[C@H]1Br

{"conformer": "1", "shape": "C1-C2-C4-C5 -55°", "energy_above_the_lowest_kj_per_mol": 0.0}
{"conformer": "2", "shape": "C1-C2-C4-C5 -89°", "energy_above_the_lowest_kj_per_mol": 2.2}
{"conformer": "3", "shape": "C1-C2-C4-C5 84°", "energy_above_the_lowest_kj_per_mol": 4.6}

CC(=O)[C@@H]1C=CCC[C@H]1C(=O)O

{"conformer": "1", "shape": "C1-C2-C4-C5 -84°; C8-C9-C10-O11 118°; C9-C10-O12-H24 -179°", "energy_above_the_lowest_kj_per_mol": 0.0}
{"conformer": "2", "shape": "C1-C2-C4-C5 -48°; C8-C9-C10-O11 137°; C9-C10-O12-H24 -178°", "energy_above_the_lowest_kj_per_mol": 2.3}
{"conformer": "3", "shape": "C1-C2-C4-C5 -89°; C8-C9-C10-O11 -36°; C9-C10-O12-H24 177°", "energy_above_the_lowest_kj_per_mol": 6.9}
{"conformer": "4", "shape": "C1-C2-C4-C5 -54°; C8-C9-C10-O11 19°; C9-C10-O12-H24 -5°; hydrogen bond O12-H···O3 1.82 Å", "energy_above_the_lowest_kj_per_mol": 8.2}
{"conformer": "5", "shape": "C1-C2-C4-C5 73°; C8-C9-C10-O11 19°; C9-C10-O12-H24 -176°", "energy_above_the_lowest_kj_per_mol": 9.0}

CC(=O)[C@H]1C=CCC[C@H]1C(C)=O

{"conformer": "1", "shape": "C1-C2-C4-C5 79°; C8-C9-C10-C11 -29°", "energy_above_the_lowest_kj_per_mol": 0.0}
{"conformer": "2", "shape": "C1-C2-C4-C5 12°; C8-C9-C10-C11 -74°", "energy_above_the_lowest_kj_per_mol": 4.3}
{"conformer": "3", "shape": "C1-C2-C4-C5 47°; C8-C9-C10-C11 169°", "energy_above_the_lowest_kj_per_mol": 6.1}
{"conformer": "4", "shape": "C1-C2-C4-C5 -63°; C8-C9-C10-C11 -168°", "energy_above_the_lowest_kj_per_mol": 7.1}